Cube of single atoms of H, O and Si, SiH16O, computed:

Start (Å):
H 1.33 -0.05 0.01
H 2.62 -0.04 0.01
H 2.77 1.19 0.01
H 2.81 2.45 0.01
H 1.72 2.76 -0.03
H 0.50 2.75 -0.02
H 0.16 1.87 0.09
H -0.00 -0.05 2.05
H 1.97 0.03 2.78
H 2.81 0.49 2.80
H 2.75 1.72 2.83
H 2.43 2.86 2.73
H 1.29 2.76 2.74
H 0.03 2.73 2.71
H 0.08 1.24 2.75
Si 2.71 -0.08 1.38
O 2.76 2.75 1.48
H -0.07 2.84 1.41

Relaxed: SiH2O and 7 H2
Energy released: 539 kcal/mol, ±2%

Relaxed positions (Å):
H (1.28, -0.35, 1.24); H (3.00, 0.85, -1.42); H (3.46, 0.27, -1.48); H (2.48, 3.65, -1.99); H (3.08, 3.89, -2.36); H (0.19, 2.02, -0.88); H (0.57, 2.07, -0.25); H (-1.81, 0.49, 2.21); H (1.27, -0.17, 4.39); H (3.59, 1.89, 4.67); H (4.22, 2.26, 4.79); H (3.02, 2.25, 2.05); H (0.66, -0.01, 3.99); H (-0.28, 3.69, 2.89); H (-1.19, 0.46, 1.80); Si (2.63, 0.08, 1.79); O (2.29, 1.70, 1.74); H (0.20, 3.22, 2.56)

Fish of single atoms of C, C15:

Start (Å):
C 4.08 -0.12 -0.04
C 2.70 0.62 0.03
C 1.58 1.23 0.03
C 0.10 1.86 0.10
C -0.90 1.16 -0.03
C -1.98 0.35 0.02
C -3.09 -0.58 -0.05
C -4.05 -1.36 0.01
C -3.96 -0.07 0.00
C -3.94 1.37 0.06
C -2.93 0.72 -0.12
C -0.82 -1.16 0.02
C 0.28 -2.02 -0.07
C 1.57 -1.27 -0.01
C 2.74 -0.61 -0.03

Relaxed: C15
Energy released: 31.7 eV, ±2%

Relaxed positions (Å):
C 1.23 -2.62 -0.07
C 0.48 -1.54 -0.04
C -0.23 -0.52 -0.02
C -0.99 0.58 0.01
C -1.68 1.59 0.03
C -2.47 2.75 0.06
C -3.86 2.86 0.10
C -4.77 3.82 0.13
C -3.87 4.80 0.09
C -2.63 5.28 0.04
C -2.06 4.09 0.03
C 4.17 -6.83 -0.13
C 3.42 -5.76 -0.12
C 2.69 -4.72 -0.10
C 1.95 -3.65 -0.09

House of single atoms of N, N16:

Start (Å):
N (-2.95, -0.02, 0.05); N (-1.57, -0.00, 0.10); N (-0.11, -0.02, 0.05); N (1.26, 0.02, -0.05); N (2.51, 0.11, -0.03); N (2.83, 0.96, 0.08); N (2.77, 2.43, -0.00); N (3.05, 3.65, 0.05); N (2.06, 4.82, 0.07); N (1.07, 5.77, -0.07); N (0.13, 6.65, -0.01); N (-0.73, 5.92, 0.00); N (-1.84, 4.99, 0.03); N (-2.78, 4.06, -0.00); N (-2.92, 2.79, -0.02); N (-2.96, 1.36, -0.04)

Relaxed: N7, N4, N3 and N2 (nitrogen)
Energy released: 35.8 eV, ±2%

Relaxed positions (Å):
N (-1.98, 1.26, -0.56); N (-0.20, -0.35, 1.39); N (0.66, 0.29, 1.01); N (1.49, 1.09, 0.53); N (2.77, 0.68, 0.83); N (3.67, 1.56, 0.33); N (3.21, 2.55, -0.30); N (2.97, 3.49, -0.89); N (1.11, 5.22, 1.12); N (1.32, 6.00, 0.26); N (1.52, 6.78, -0.60); N (-1.81, 5.30, -0.42); N (-2.48, 4.43, -0.46); N (-5.11, 2.31, -0.35); N (-4.14, 1.78, -0.63); N (-3.17, 1.12, -1.05)

Heated to 2200 K, 1.5 ps at each temperature: 2 N3 and 5 N2 (nitrogen)

Stick-man of single atoms of Cl, Na and O, Na4Cl12O3:

Start (Å):
Cl 2.51 0.00 -0.12
Cl 1.17 2.03 -0.01
Cl -1.23 2.09 0.00
Cl -2.51 -0.09 -0.09
Cl -1.22 -2.13 -0.04
Cl 1.10 -2.16 -0.04
O -0.00 -4.95 -0.02
O -0.10 -7.25 0.04
O -0.08 -9.90 0.00
Na -5.68 -3.63 0.00
Na -3.51 -4.29 0.01
Na 3.45 -4.99 -0.07
Na 5.77 -4.86 -0.00
Cl -4.01 -16.31 -0.08
Cl -2.87 -14.61 0.04
Cl -1.83 -12.63 -0.04
Cl 1.65 -12.72 -0.02
Cl 3.00 -14.62 -0.03
Cl 4.04 -16.40 0.06

Relaxed: Na4Cl10O3 and Cl2
Energy released: 25.7 eV, ±2%

Heated to 2200 K, 1.5 ps at each temperature: Na4Cl4, O3 and 4 Cl2 (chlorine)

Stick-man of single atoms of S and Zn, Zn11S8:

Start (Å):
Zn (2.44, -0.05, 0.03); Zn (1.21, 2.04, -0.05); Zn (-1.15, 2.11, 0.00); S (-2.36, -0.03, 0.03); S (-1.19, -2.11, -0.05); Zn (1.21, -2.09, -0.03); Zn (-0.07, -4.87, 0.05); S (0.08, -7.25, -0.03); S (-0.04, -9.67, 0.04); Zn (-5.58, -4.00, 0.01); S (-3.10, -4.35, 0.01); S (3.65, -2.00, -0.07); S (5.62, -0.51, 0.01); Zn (-4.03, -15.93, -0.08); S (-2.81, -14.15, 0.02); Zn (-1.70, -12.38, -0.01); Zn (1.67, -12.52, -0.14); Zn (2.90, -14.26, 0.06); Zn (3.93, -16.00, -0.08)

Relaxed: Zn11S8
Energy released: 17.2 eV, ±2%

Relaxed positions (Å):
Zn (3.60, -2.82, 0.05); Zn (1.20, -2.79, -0.09); Zn (-1.15, -2.60, -0.05); S (-3.36, -2.76, 0.04); S (-2.86, -4.66, -0.60); Zn (2.87, -5.56, 0.53); Zn (-0.40, -6.38, 0.81); S (1.14, -5.77, -0.76); S (0.37, -8.41, 1.55); Zn (-5.90, -5.79, -0.21); S (-2.51, -5.77, 1.14); S (4.62, -5.06, 1.68); S (5.52, -3.91, 0.14); Zn (-4.40, -7.66, 0.56); S (-3.66, -9.74, 1.02); Zn (-1.65, -9.17, 1.30); Zn (1.33, -8.35, -0.65); Zn (2.38, -9.73, -2.40); Zn (3.55, -11.09, -4.34)

Heated to 2200 K, 1.5 ps at each temperature: Zn6S8 and 5 Zn

Table of single atoms of C and O, C11O11:

Start (Å):
O -2.88 -1.85 0.05
C -1.58 -1.89 -0.02
O -0.18 -1.97 0.01
C 1.15 -1.86 0.03
O 2.68 -1.90 0.01
C 2.85 -0.82 -0.07
O 2.79 0.63 0.10
C 2.99 1.87 -0.05
O 1.43 1.87 0.04
C 0.11 1.87 0.05
O -1.13 1.94 0.03
C -2.54 1.96 0.01
O -2.87 0.68 0.04
C -2.75 -0.53 -0.03
O -2.94 -1.86 -1.39
C -2.73 -1.89 -2.82
O -2.83 1.90 -1.42
C -2.89 1.89 -2.88
O 2.82 -1.97 -1.43
C 2.86 -1.88 -2.82
O 2.85 2.01 -1.44
C 2.78 1.95 -2.98

Relaxed: C2O, CO2 (carbon dioxide) and 8 CO (carbon monoxide)
Energy released: 64.6 eV, ±2%